Reaction thermochemistry, computed (isolated molecules, 298.15 K, ±1 kcal/mol):

{"reaction": "Brc1c[nH]c2cc(Cc3ccccc3)ccc12 + O[N+](=O)[O-] → O=[N+]([O-])c1cccc(Cc2ccc3c(Br)c[nH]c3c2)c1 + O", "type": "nitration of the aromatic ring with nitric acid", "heat_of_reaction_kcal_per_mol": -31.0, "delta_g_kcal_per_mol": -29.1}
{"reaction": "Brc1c[nH]c2cc(Cc3ccccc3)ccc12 + Cl → Clc1c[nH]c2cc(Cc3ccccc3)ccc12 + Br", "type": "exchange of bromine for chlorine", "heat_of_reaction_kcal_per_mol": 1.4, "delta_g_kcal_per_mol": 1.2}